Conformers (calculated, isolated molecules, atoms numbered as in the SMILES, hydrogens last, machine-learned potential, ±0.4 kJ/mol)

COc1ccc([C@H]2C(=O)N[C@H]2NC(C)=O)cc1:

conformer: shape, relative energy (kJ/mol)
1: C1-O2-C3-C4 -180°; C5-C6-C7-C8 177°; N10-C11-N12-C13 -67°; C11-N12-C13-C14 175°, 0.00
2: C1-O2-C3-C4 -1°; C5-C6-C7-C8 166°; N10-C11-N12-C13 -68°; C11-N12-C13-C14 175°, 0.81
3: C1-O2-C3-C4 179°; C5-C6-C7-C8 -20°; N10-C11-N12-C13 -73°; C11-N12-C13-C14 179°, 0.96
4: C1-O2-C3-C4 0°; C5-C6-C7-C8 4°; N10-C11-N12-C13 -171°; C11-N12-C13-C14 -167°, 1.27
5: C1-O2-C3-C4 -1°; C5-C6-C7-C8 -177°; N10-C11-N12-C13 -171°; C11-N12-C13-C14 -166°, 1.92

COc1ccc([C@H]2C(=O)N[C@@H]2NC(C)=O)cc1:

1: C1-O2-C3-C4 1°; C5-C6-C7-C8 -139°; N10-C11-N12-C13 159°; C11-N12-C13-C14 177°, 0.00
2: C1-O2-C3-C4 180°; C5-C6-C7-C8 -141°; N10-C11-N12-C13 159°; C11-N12-C13-C14 178°, 0.04
3: C1-O2-C3-C4 179°; C5-C6-C7-C8 40°; N10-C11-N12-C13 159°; C11-N12-C13-C14 180°, 0.09
4: C1-O2-C3-C4 179°; C5-C6-C7-C8 -39°; N10-C11-N12-C13 72°; C11-N12-C13-C14 -177°, 2.71

FCO[C@H]1CCCN[C@@H]1Br:

1: F1-C2-O3-C4 -70°; C2-O3-C4-C5 112°, 0.00
2: F1-C2-O3-C4 -72°; C2-O3-C4-C5 120°; O3 on C4 equatorial; Br10 on C9 equatorial, 2.31
3: F1-C2-O3-C4 71°; C2-O3-C4-C5 87°; O3 on C4 equatorial; Br10 on C9 equatorial, 10.58
4: F1-C2-O3-C4 -78°; C2-O3-C4-C5 -28°; O3 on C4 axial; Br10 on C9 axial, 15.51
5: F1-C2-O3-C4 -63°; C2-O3-C4-C5 -36°; O3 on C4 equatorial; Br10 on C9 equatorial, 16.54

NC[C@H](CCc1ccccc1)Oc1ccccc1:

1: H19-N1-C2-C3 -66°; N1-C2-C3-C4 -179°; C2-C3-C4-C5 178°; C3-C4-C5-C6 -62°; C4-C5-C6-C7 -67°, 0.00
2: H19-N1-C2-C3 -54°; N1-C2-C3-C4 -177°; C2-C3-C4-C5 80°; C3-C4-C5-C6 67°; C4-C5-C6-C7 -102°, 1.14
3: H19-N1-C2-C3 76°; N1-C2-C3-C4 -70°; C2-C3-C4-C5 -178°; C3-C4-C5-C6 -58°; C4-C5-C6-C7 -81°, 4.17
4: H19-N1-C2-C3 -67°; N1-C2-C3-C4 -179°; C2-C3-C4-C5 177°; C3-C4-C5-C6 179°; C4-C5-C6-C7 -92°, 7.36
5: H19-N1-C2-C3 63°; N1-C2-C3-C4 -177°; C2-C3-C4-C5 78°; C3-C4-C5-C6 178°; C4-C5-C6-C7 -98°, 8.43

CO[C@H](C)CCC(F)(F)F:

1: C1-O2-C3-C4 -73°; O2-C3-C5-C6 -59°; C3-C5-C6-C7 -177°; C5-C6-C7-F8 60°, 0.00
2: C1-O2-C3-C4 -79°; O2-C3-C5-C6 -54°; C3-C5-C6-C7 -66°; C5-C6-C7-F8 -170°, 1.85
3: C1-O2-C3-C4 -169°; O2-C3-C5-C6 56°; C3-C5-C6-C7 -173°; C5-C6-C7-F8 -60°, 2.31
4: C1-O2-C3-C4 -71°; O2-C3-C5-C6 59°; C3-C5-C6-C7 -178°; C5-C6-C7-F8 -60°, 3.39
5: C1-O2-C3-C4 -77°; O2-C3-C5-C6 -175°; C3-C5-C6-C7 174°; C5-C6-C7-F8 -180°, 6.55

N#C[C@H](CF)Cc1ccncc1:

1: C2-C3-C4-F5 179°; C2-C3-C6-C7 66°; C3-C6-C7-C8 -83°, 0.00
2: C2-C3-C4-F5 175°; C2-C3-C6-C7 -67°; C3-C6-C7-C8 88°, 1.94
3: C2-C3-C4-F5 -68°; C2-C3-C6-C7 -175°; C3-C6-C7-C8 80°, 2.92
4: C2-C3-C4-F5 -67°; C2-C3-C6-C7 -64°; C3-C6-C7-C8 -92°, 5.66
5: C2-C3-C4-F5 65°; C2-C3-C6-C7 69°; C3-C6-C7-C8 -78°, 7.00